**Bond dissociation enthalpy by substituent (calculated, gas phase, 298.15 K, machine-learned potential, ±2 kJ/mol)**

{"substituent": "acetyl", "molecule": "CC(=O)c1cccc(OC[N+](=O)[O-])c1", "product": "CC(=O)c1[c]ccc(OC[N+](=O)[O-])c1 + [H]", "bond_dissociation_enthalpy_kj_per_mol": 473.1}
{"substituent": "aminomethyl", "molecule": "NCc1cccc(OC[N+](=O)[O-])c1", "product": "NCc1[c]ccc(OC[N+](=O)[O-])c1 + [H]", "bond_dissociation_enthalpy_kj_per_mol": 475.4}
{"substituent": "mercapto", "molecule": "O=[N+]([O-])COc1cccc(S)c1", "product": "O=[N+]([O-])COc1cc[c]c(S)c1 + [H]", "bond_dissociation_enthalpy_kj_per_mol": 477.0}
{"substituent": "vinyl", "molecule": "C=Cc1cccc(OC[N+](=O)[O-])c1", "product": "C=Cc1[c]ccc(OC[N+](=O)[O-])c1 + [H]", "bond_dissociation_enthalpy_kj_per_mol": 477.3}
{"substituent": "formyl", "molecule": "O=Cc1cccc(OC[N+](=O)[O-])c1", "product": "O=Cc1[c]ccc(OC[N+](=O)[O-])c1 + [H]", "bond_dissociation_enthalpy_kj_per_mol": 479.3}
{"substituent": "methoxycarbonyl", "molecule": "COC(=O)c1cccc(OC[N+](=O)[O-])c1", "product": "COC(=O)c1[c]ccc(OC[N+](=O)[O-])c1 + [H]", "bond_dissociation_enthalpy_kj_per_mol": 480.5}
{"substituent": "carboxy", "molecule": "O=C(O)c1cccc(OC[N+](=O)[O-])c1", "product": "O=C(O)c1[c]ccc(OC[N+](=O)[O-])c1 + [H]", "bond_dissociation_enthalpy_kj_per_mol": 481.1}
{"substituent": "bromo", "molecule": "O=[N+]([O-])COc1cccc(Br)c1", "product": "O=[N+]([O-])COc1cc[c]c(Br)c1 + [H]", "bond_dissociation_enthalpy_kj_per_mol": 482.0}
{"substituent": "trifluoromethyl", "molecule": "O=[N+]([O-])COc1cccc(C(F)(F)F)c1", "product": "O=[N+]([O-])COc1cc[c]c(C(F)(F)F)c1 + [H]", "bond_dissociation_enthalpy_kj_per_mol": 482.5}
{"substituent": "cyano", "molecule": "N#Cc1cccc(OC[N+](=O)[O-])c1", "product": "N#Cc1[c]ccc(OC[N+](=O)[O-])c1 + [H]", "bond_dissociation_enthalpy_kj_per_mol": 484.2}
{"substituent": "hydroxy", "molecule": "O=[N+]([O-])COc1cccc(O)c1", "product": "O=[N+]([O-])COc1cc[c]c(O)c1 + [H]", "bond_dissociation_enthalpy_kj_per_mol": 485.0}
{"substituent": "nitro", "molecule": "O=[N+]([O-])COc1cccc([N+](=O)[O-])c1", "product": "O=[N+]([O-])COc1cc[c]c([N+](=O)[O-])c1 + [H]", "bond_dissociation_enthalpy_kj_per_mol": 488.0}